## Proton affinities (computed, gas phase, 298.15 K, machine-learned potential, ±2 kJ/mol)

### CCC1CCN(C2CC2)C(=O)C1

ion formed                 atom  proton affinity (kJ/mol)
CCC1CCN(C2CC2)C(=[OH+])C1  O     938.5

### CCC1CCN(C=O)C(=O)C1

ion formed               atom  proton affinity (kJ/mol)
CCC1CCN(C=O)C(=[OH+])C1  O     880.4
CCC1CCN(C=[OH+])C(=O)C1  O     868.8